# Geometry of O=C(c1ncco1)[C@H]1CCSc2ccccc2C1, C14H13NO2S (computed, gas phase, Å, at the energy minimum)

31
O=C(c1ncco1)[C@H]1CCSc2ccccc2C1 C14H13NO2S
H 0.9601 -3.3684 -0.5390
C -0.0760 1.1876 1.5172
H -1.1954 -1.1180 1.3186
C -0.3191 -1.6677 -0.5713
O 0.0090 -0.1141 -2.3879
H 0.0847 3.2545 2.0673
C 0.8860 -2.4383 -1.1058
N -2.8810 -0.1519 -0.3387
S 2.9046 -1.3939 0.5896
H -1.1547 1.1690 1.6120
C 1.9844 0.0491 1.0320
H 0.2853 -2.0718 1.4422
C 0.6214 2.3613 1.7801
H 2.5592 3.2843 1.8854
C -0.1948 -1.2462 0.9129
C -0.6636 -0.4851 -1.4519
C 2.6842 1.2254 1.3024
C 0.5874 0.0149 1.1523
C 2.0070 2.3781 1.6807
H 2.9860 -2.3775 -1.5192
H -1.1868 -2.3333 -0.6214
C -3.8258 0.8550 -0.4290
H 2.2156 -0.7990 -1.6184
H 0.6899 -2.7059 -2.1467
H -3.7536 2.7338 -1.6515
H 3.7605 1.2279 1.2033
O -2.1588 1.4083 -1.7506
C -3.3726 1.7993 -1.2869
C 2.2355 -1.7320 -1.0619
C -1.9291 0.2298 -1.1345
H -4.7495 0.8249 0.1188

Rotational constants (GHz): 0.629, 0.335, 0.258